# Calculated bonds broken and formed (isolated molecules, 298.15 K, bond dissociation enthalpies in kcal/mol, ±0.5 kcal/mol)

CC#CC1CCC1C(F)(F)F + ClCl -> FC(F)(F)C1CCC1Cl + CC#CCl: ΔH -12.4 kcal/mol
  broken: C-C in CC#CC1CCC1C(F)(F)F 125.6, Cl-Cl in ClCl 57.8
  formed: C-Cl in FC(F)(F)C1CCC1Cl 86.1, C-Cl in CC#CCl 109.7

C=NCC=O + O -> C=NO + CC=O: ΔH 27.1 kcal/mol
  broken: N-C in C=NCC=O 65.0, O-H in O 118.6
  formed: N-O in C=NO 61.2, C-H in CC=O 95.3

CC#CCOC=O + OO -> O=COCO + CC#CO: ΔH -49.7 kcal/mol
  broken: C-C in CC#CCOC=O 121.1, O-O in OO 50.1
  formed: C-O in O=COCO 100.4, C-O in CC#CO 120.5